**Conformers, calculated (isolated molecules, atoms numbered as in the SMILES, hydrogens last, from a machine-learned potential, ±0.1 kcal/mol)**

CP(C)[C@H]1CC[C@H](C#N)CC1

| conformer | shape | relative energy (kcal/mol) |
| --- | --- | --- |
| 1 | C1-P2-C4-C5 69°; P2 on C4 equatorial; C8 on C7 equatorial | 0.00 |
| 2 | C1-P2-C4-C5 68°; P2 on C4 axial; C8 on C7 axial | 0.73 |
| 3 | C1-P2-C4-C5 177°; P2 on C4 equatorial; C8 on C7 equatorial | 1.07 |
| 4 | C1-P2-C4-C5 160°; P2 on C4 axial; C8 on C7 axial | 4.02 |
| 5 | C1-P2-C4-C5 76° | 5.31 |

CC(=O)N(C)C#COc1cncnc1CCCc1ccncc1

| conformer | shape | relative energy (kcal/mol) |
| --- | --- | --- |
| 1 | C1-C2-N4-C5 -180°; C7-O8-C9-C10 18°; N13-C14-C15-C16 -52°; C14-C15-C16-C17 -49°; C15-C16-C17-C18 -47° | 0.00 |
| 2 | C1-C2-N4-C5 -179°; C7-O8-C9-C10 -3°; N13-C14-C15-C16 51°; C14-C15-C16-C17 49°; C15-C16-C17-C18 45° | 0.03 |
| 3 | C1-C2-N4-C5 180°; C7-O8-C9-C10 -1°; N13-C14-C15-C16 -99°; C14-C15-C16-C17 67°; C15-C16-C17-C18 68° | 1.51 |
| 4 | C1-C2-N4-C5 -180°; C7-O8-C9-C10 -13°; N13-C14-C15-C16 60°; C14-C15-C16-C17 80°; C15-C16-C17-C18 -59° | 1.69 |
| 5 | C1-C2-N4-C5 -179°; C7-O8-C9-C10 -23°; N13-C14-C15-C16 83°; C14-C15-C16-C17 65°; C15-C16-C17-C18 179° | 2.37 |

CC(=O)N[C@@H]1N[C@H]1OC(C)=O

| conformer | shape | relative energy (kcal/mol) |
| --- | --- | --- |
| 1 | C1-C2-N4-C5 177°; C2-N4-C5-N6 -168°; N6-C7-O8-C9 177°; C7-O8-C9-C10 -178° | 0.00 |
| 2 | C1-C2-N4-C5 176°; C2-N4-C5-N6 35°; N6-C7-O8-C9 150°; C7-O8-C9-C10 179°; hydrogen bond N6-H···O3 2.22 Å | 0.23 |
| 3 | C1-C2-N4-C5 -168°; C2-N4-C5-N6 -91°; N6-C7-O8-C9 154°; C7-O8-C9-C10 -179° | 0.40 |
| 4 | C1-C2-N4-C5 6°; C2-N4-C5-N6 157°; N6-C7-O8-C9 165°; C7-O8-C9-C10 179° | 0.63 |
| 5 | C1-C2-N4-C5 172°; C2-N4-C5-N6 129°; N6-C7-O8-C9 -90°; C7-O8-C9-C10 177° | 0.73 |